**Acidities (computed, isolated molecules, 298.15 K, ±2 kJ/mol)**

**CN(C)CC(=O)CC(C)(C)C**

ion formed: atom | deprotonation enthalpy (kJ/mol)
- CN(C)CC(=O)[CH-]C(C)(C)C: C | 1509
- CN(C)[CH-]C(=O)CC(C)(C)C: C | 1514

**CN(C)CC(=O)CC(F)(F)F**

- CN(C)CC(=O)[CH-]C(F)(F)F: C | 1459
- CN(C)[CH-]C(=O)CC(F)(F)F: C | 1483

**CN(C)CC(=O)CC(N)=O**

- CN(C)CC(=O)[CH-]C(N)=O: C | 1423
- CN(C)[CH-]C(=O)CC(N)=O: C | 1469
- CN(C)CC(=O)CC([NH-])=O: N | 1482

**CN(C)CC(=O)CC1CC1**

- CN(C)CC(=O)[CH-]C1CC1: C | 1516
- CN(C)[CH-]C(=O)CC1CC1: C | 1521